**Isomers (calculated, gas phase, 298.15 K)**

**C9H14O (±0.2 kcal/mol)**

isomer,ΔH relative to the lowest isomer listed (kcal/mol)
C=C/C(=C/COC)C1CC1,0.0
C=C/C(=C\COC)C1CC1,0.3

**C13H18O3 (±0.3 kcal/mol)**

isomer,ΔH relative to the lowest isomer listed (kcal/mol)
COc1ccc(C[C@@H](O)[C@H](O)C2CC2)cc1,0.0
COc1ccc(C[C@@H](O)[C@@H](O)C2CC2)cc1,0.2

**C9H11N3 (±0.5 kcal/mol)**

isomer,ΔH relative to the lowest isomer listed (kcal/mol)
CN(C)c1cccc2[nH]cnc12,0.0
c1nncc2c1C[C@@H]1CCN[C@H]21,23.8
C#CCC(C)(C)c1ncncn1,32.7

**C9H15OP (±0.5 kcal/mol)**

isomer,ΔH relative to the lowest isomer listed (kcal/mol)
CP(C)[C@H]1C=C[C@@H](CO)C=C1,0.0
CO[C@H]1C=C[C@H](P(C)C)C=C1,9.6